Tautomeric equilibria, calculated (gas phase, 298.15 K, ±0.03 eV):

| tautomer A | tautomer B | ΔH (A to B) (eV) | ΔG (A to B) (eV) | B at equilibrium (%) |
| --- | --- | --- | --- | --- |
| CP(C)N(c1cn[nH]c1)S(=O)(=O)c1nnc[nH]1 | CP(C)N(c1cn[nH]c1)S(=O)(=O)c1ncn[nH]1 | -0.179 | -0.186 | >99 |
| CP(C)N(c1cn[nH]c1)S(=O)(=O)c1nnc[nH]1 | CP(C)N(c1cn[nH]c1)S(=O)(=O)c1nc[nH]n1 | -0.076 | -0.081 | 96 |
| C=Cc1ccnc(C(N)=O)n1 | C=Cc1ccnc(C(=N)O)n1 | 0.487 | 0.508 | <1 |
| CCC(=O)Nc1cccc(C2CC2)c1 | CCC(O)=Nc1cccc(C2CC2)c1 | 0.465 | 0.483 | <1 |
| CCC(=O)Nc1cccc(C2CC2)c1 | CC=C(O)Nc1cccc(C2CC2)c1 | 1.022 | 1.029 | <1 |
| COC(=O)CNc1cccc(C#N)c1 | COC(O)C=Nc1cccc(C#N)c1 | 1.007 | 1.016 | <1 |
| COC(=O)CNc1cccc(C#N)c1 | COC(O)=CNc1cccc(C#N)c1 | 1.126 | 1.103 | <1 |
| NC(=O)N1CCC(F)CC1=O | N=C(O)N1CCC(F)C=C1O | 1.498 | 1.506 | <1 |
| NC(=O)N1CCC(F)CC1=O | NC(=O)N1CCC(F)C=C1O | 0.801 | 0.823 | <1 |
| NC(=O)N1CCC(F)CC1=O | N=C(O)N1CCC(F)CC1=O | 0.592 | 0.615 | <1 |
| C[Si](C)(C)CC(=NO)c1ccc(N)cc1 | C[Si](C)(C)CC(NO)=C1C=CC(=N)C=C1 | 1.356 | 1.346 | <1 |
| C[Si](C)(C)CC(=NO)c1ccc(N)cc1 | C[Si](C)(C)CC(N=O)c1ccc(N)cc1 | 0.871 | 0.841 | <1 |
| COC(=O)C1CCN(c2ccccc2)C(=O)C1 | COC(O)=C1CCN(c2ccccc2)C(=O)C1 | 1.162 | 1.146 | <1 |
| COC(=O)C1CCN(c2ccccc2)C(=O)C1 | COC(O)=C1C=C(O)N(c2ccccc2)CC1 | 1.825 | 1.810 | <1 |
| COC(=O)C1CCN(c2ccccc2)C(=O)C1 | COC(=O)C1C=C(O)N(c2ccccc2)CC1 | 0.849 | 0.862 | <1 |
| O=CC1CCC(c2ccccc2)C1 | OC=C1CCC(c2ccccc2)C1 | 0.326 | 0.313 | <1 |